**Bonds broken and formed (computed, gas phase, 298.15 K, bond dissociation enthalpies in kJ/mol, ±2 kJ/mol)**

OB(O)c1ncco1 + CCl (chloromethane) -> C (methane) + OB(O)c1nc(Cl)co1; broken H-C in OB(O)c1ncco1 496.0, C-Cl in CCl (chloromethane) 349.7; formed H-C in C (methane) 438.0, C-Cl in OB(O)c1nc(Cl)co1 418.3; ΔH 845.7 - 856.3 = -10.6 kJ/mol

CSc1cccc(NC(=O)CC(C)C)c1 + F (hydrogen fluoride) -> CC(C)CC(=O)Nc1cccc(F)c1 + CS (methanethiol); broken C-S in CSc1cccc(NC(=O)CC(C)C)c1 364.4, F-H in F (hydrogen fluoride) 570.3; formed C-F in CC(C)CC(=O)Nc1cccc(F)c1 529.4, S-H in CS (methanethiol) 360.3; ΔH 934.7 - 889.7 = 45.0 kJ/mol